## Proton affinities, computed (gas phase, 298.15 K, machine-learned potential, ±2 kJ/mol)

### Cc1ccc(CC(=O)CC2CCC2)cc1

ion formed: atom | proton affinity (kJ/mol)
- Cc1ccc(CC(=[OH+])CC2CCC2)cc1: O | 878.4

### N#CCC(=O)CBr

- [NH+]#CCC(=O)CBr: N | 778.3
- N#CCC(=[OH+])CBr: O | 751.8

### N#CCC(=O)CC(=O)OO

- N#CCC(=O)CC(=[OH+])OO: O | 794.3
- [NH+]#CCC(=O)CC(=O)OO: N | 777.0

### N#CCC(=O)CCO

- N#CCC(=[OH+])CCO: O | 814.1
- [NH+]#CCC(=O)CCO: N | 802.4

### N#CCC(=O)CF

- [NH+]#CCC(=O)CF: N | 779.9
- N#CCC(=[OH+])CF: O | 741.9

### N#CCC(=O)CS

- [NH+]#CCC(=O)CS: N | 786.5
- N#CCC(=[OH+])CS: O | 773.5
- N#CCC(=O)C[SH2+]: S | 764.2

### N#CCCC(=O)Cc1ccc(C(F)(F)F)cc1

- [NH+]#CCCC(=O)Cc1ccc(C(F)(F)F)cc1: N | 814.4
- N#CCCC(=[OH+])Cc1ccc(C(F)(F)F)cc1: O | 810.9

### N#Cc1ccc(CC(=O)CBr)cc1

- [NH+]#Cc1ccc(CC(=O)CBr)cc1: N | 821.5
- N#Cc1ccc(CC(=[OH+])CBr)cc1: O | 799.3